**Isomers, calculated (gas phase, 298.15 K)**

**C6H13NO3S (±0.9 kJ/mol)**

isomer: ΔH relative to the lowest isomer listed (kJ/mol)
CS(=O)(=O)[C@@H]1CCC[C@H](O)N1: 0.0
CS(=O)(=O)[C@@H]1CCC[C@@H](O)N1: 0.7

**CH2N2O (±0.9 kJ/mol)**

[N-]=[N+]=CO: 0.0
NC#[N+][O-]: 65.6

**C7H14N2S (±0.8 kJ/mol)**

C1C[C@@H]2CNCS[C@H]2CN1: 0.0
C1C[C@@H]2CNCS[C@@H]2CN1: 3.8

**C13H18N4O4 (±1.3 kJ/mol)**

CC(=O)Nc1ccc(OC[C@@H]2CO[C@@H]3OCN[C@]23N)cn1: 0.0
CC(=O)Nc1ccc(OC[C@@H]2CO[C@H]3OCN[C@@]23N)cn1: 2.0
CC(=O)Nc1ccc(OC[C@@H]2CO[C@@H]3OCN[C@@]23N)cn1: 94.0

**C9H12N2O2 (±2 kJ/mol)**

CCc1cc(O)nc(NC(C)=O)c1: 0.0
CC(C)(C)c1cnc(C(=O)O)cn1: 56.4
CC(=O)Oc1cnc(C(C)C)cn1: 93.0
COC(=O)c1cnc(C(C)C)cn1: 113.5
CC(=O)Oc1ccnc(N(C)C)c1: 116.4
CC(=O)Oc1cc(N(C)C)ccn1: 116.6
COC(=O)c1ccnc(N(C)C)c1: 119.6
CC(=O)Oc1cccnc1N(C)C: 131.2
COC(=O)c1cc(N(C)C)ccn1: 138.7
COc1cc(CN)nc(C(C)=O)c1: 144.0
CC(C)(C)c1cc([N+](=O)[O-])ccn1: 353.8
CC(C)(C)c1ccnc([N+](=O)[O-])c1: 359.8

**C13H26OSi (±1 kJ/mol)**

C=C[C@@H](OC/C=C/C(C)(C)C)[Si](C)(C)C: 0.0
C=C[C@@H](OC/C=C\C(C)(C)C)[Si](C)(C)C: 16.9

**C7H11F (±1.5 kJ/mol)**

CC1=CCC[C@@H]1CF: 0.0
C=C(/C=C/CF)CC: 63.0
C=C(C)[C@@H]1CC[C@H]1F: 71.3
C=CCC[C@@H](F)C=C: 79.4
C/C(=C\F)C1CCC1: 90.3
C=C[C@@H]1CC[C@H]1CF: 95.1
C=CC[C@@H]1C[C@H]1CF: 107.8
FC/C=C/CC1CC1: 113.6
CC(C)C=C=CCF: 120.4
CC(C)CC#CCF: 126.2
C#CCCCCCF: 131.9
CC(C)[C@@H]1C=C1CF: 203.6

**C7H11NSi (±0.8 kJ/mol)**

N#CC/C=C(/[SiH3])C1CC1: 0.0
N#CC/C=C(\[SiH3])C1CC1: 2.4